Isomers, computed (gas phase, 298.15 K):

**C17H22BrNO2 (±0.3 kcal/mol)**

isomer	ΔH relative to the lowest isomer listed (kcal/mol)
O=C(O[C@H]1CC[C@H](Br)CCN1)c1cccc2c1CCCC2	1.6
O=C(O[C@H]1CC[C@@H](Br)CCN1)c1cccc2c1CCCC2	0.0

**C8H15NS (±0.2 kcal/mol)**

isomer	ΔH relative to the lowest isomer listed (kcal/mol)
C1C[C@H]2CSCC[C@H]2CN1	1.4
C1C[C@H]2CSCC[C@@H]2CN1	0.0

**C14H28N2O2 (±0.3 kcal/mol)**

isomer	ΔH relative to the lowest isomer listed (kcal/mol)
CC(C)[C@H]1CCN(CO)[C@H](/C=N\OC(C)(C)C)C1	4.3
CC(C)[C@H]1CCN(CO)[C@H](/C=N/OC(C)(C)C)C1	3.2
CC(C)[C@H]1CCN(CO)[C@@H](/C=N/OC(C)(C)C)C1	0.8
CC(C)[C@H]1CCN(CO)[C@@H](/C=N\OC(C)(C)C)C1	0.0

**C9H12N4O (±0.2 kcal/mol)**

isomer	ΔH relative to the lowest isomer listed (kcal/mol)
C(=N/[C@H]1CC[C@@H]2CC[C@H]21)/c1nnno1	20.5
C(=N/[C@H]1CC[C@H]2CC[C@H]21)/c1nnno1	0.4
C(=N/[C@H]1CC[C@@H]2CC[C@@H]21)/c1nnno1	0.0

**C9H17N5O6S2 (±0.3 kcal/mol)**

isomer	ΔH relative to the lowest isomer listed (kcal/mol)
CN(c1nnon1)S(=O)(=O)[C@H]1CC[C@H](O)C[C@@H](S(N)(=O)=O)C1	1.8
CN(c1nnon1)S(=O)(=O)[C@H]1CC[C@@H](O)C[C@H](S(N)(=O)=O)C1	1.2
CN(c1nnon1)S(=O)(=O)[C@H]1CC[C@@H](O)C[C@@H](S(N)(=O)=O)C1	0.9
CN(c1nnon1)S(=O)(=O)[C@H]1CC[C@H](O)C[C@H](S(N)(=O)=O)C1	0.0

**C3H4ClFO (±0.3 kcal/mol)**

isomer	ΔH relative to the lowest isomer listed (kcal/mol)
FCO/C=C\Cl	19.7
CC(=O)[C@H](F)Cl	0.0

**C7H14N2O2 (±0.2 kcal/mol)**

isomer	ΔH relative to the lowest isomer listed (kcal/mol)
CN[C@H]1CN[C@H](C(=O)OC)C1	0.5
CN[C@H]1CN[C@@H](C(=O)OC)C1	0.0

**C14H18N2O4S3 (±1 kcal/mol)**

isomer	ΔH relative to the lowest isomer listed (kcal/mol)
C=C[C@H]1C[C@H]2S[C@H]2CC[C@]1(C(=O)O)[C@@H](Oc1cnns1)SCO	45.1
CN[C@]1(OC(=O)[C@H]2CC[C@@H](Sc3cncs3)[C@@H]2C(=O)OC)CS1	0.0